## Torsional energies, computed (isolated molecules, the rest relaxed at each angle, atoms numbered as in the SMILES, hydrogens last, from a machine-learned potential, ±0.4 kJ/mol)

### F[C@@H]1C=C1C(F)(F)F

C3-C4-C5-F6 angle (degrees): energy (kJ/mol)
- 0: 0.0
- 30: 1.5
- 60: 4.2
- 90: 1.9
- 120: 0.0
- 150: 1.5
- 180: 4.2
- 210: 1.9
- 240: 0.0
- 270: 1.5
- 300: 4.2
- 330: 1.9

### CC#C[C@@H]1CC[C@@H](S)C1

C6-C7-S8-H19 angle (degrees): energy (kJ/mol)
- 0: 6.2
- 30: 3.0
- 60: 0.4
- 90: 3.7
- 120: 7.3
- 150: 3.6
- 180: 0.0
- 210: 2.3
- 240: 5.5
- 270: 2.6
- 300: 0.8
- 330: 3.9